Conformers, calculated (isolated molecules, atoms numbered as in the SMILES, hydrogens last, ±0.4 kJ/mol)

**C1CC[C@@H](CN[C@@]23CCCC[C@H]2CCC3)[C@H]2CCCC[C@H]2C1**

conformer: shape | energy above the lowest (kJ/mol)
- 1: C3-C4-C5-N6 -180°; C4-C5-N6-C7 166°; C5-N6-C7-C8 50°; N6 on C7 axial; C15 on C7 equatorial; C13 on C12 equatorial; C4 on C16 equatorial; C22 on C21 axial | 0.00
- 2: C3-C4-C5-N6 -73°; C4-C5-N6-C7 159°; C5-N6-C7-C8 59° | 13.36
- 3: C3-C4-C5-N6 -64°; C4-C5-N6-C7 -108°; C5-N6-C7-C8 67° | 18.05
- 4: C3-C4-C5-N6 -135°; C4-C5-N6-C7 169°; C5-N6-C7-C8 62°; N6 on C7 axial; C15 on C7 equatorial; C13 on C12 equatorial; C4 on C16 equatorial; C22 on C21 axial | 26.05

**C1CC[C@@H](CN[C@]23CCCC[C@@H]2CCC3)[C@@H]2CCCC[C@H]2C1**

- 1: C3-C4-C5-N6 69°; C4-C5-N6-C7 180°; C5-N6-C7-C8 -64°; N6 on C7 axial; C15 on C7 equatorial; C13 on C12 equatorial; C4 on C16 equatorial; C22 on C21 equatorial | 0.00
- 2: C3-C4-C5-N6 -55°; C4-C5-N6-C7 -171°; C5-N6-C7-C8 -60°; N6 on C7 axial; C15 on C7 equatorial; C13 on C12 equatorial; C4 on C16 equatorial; C22 on C21 equatorial | 0.47
- 3: C3-C4-C5-N6 74°; C4-C5-N6-C7 -162°; C5-N6-C7-C8 -59°; N6 on C7 axial; C15 on C7 equatorial; C13 on C12 equatorial; C4 on C16 equatorial; C22 on C21 equatorial | 0.72
- 4: C3-C4-C5-N6 66°; C4-C5-N6-C7 175°; C5-N6-C7-C8 -64°; N6 on C7 axial; C15 on C7 equatorial; C13 on C12 equatorial; C4 on C16 equatorial; C22 on C21 equatorial | 1.65
- 5: C3-C4-C5-N6 -59°; C4-C5-N6-C7 175°; C5-N6-C7-C8 -158°; N6 on C7 axial; C15 on C7 equatorial; C13 on C12 equatorial; C4 on C16 equatorial; C22 on C21 equatorial | 17.27

**C(=C/C1CCC1)/C=C/C=C/c1ccncc1**

- 1: C1-C2-C3-C4 128°; C2-C1-C7-C8 -180°; C7-C8-C9-C10 -179°; C9-C10-C11-C12 -171° | 0.00
- 2: C1-C2-C3-C4 -177°; C2-C1-C7-C8 180°; C7-C8-C9-C10 -180°; C9-C10-C11-C12 179° | 7.51
- 3: C1-C2-C3-C4 -55°; C2-C1-C7-C8 180°; C7-C8-C9-C10 -180°; C9-C10-C11-C12 -177° | 10.99
- 4: C1-C2-C3-C4 127°; C2-C1-C7-C8 179°; C7-C8-C9-C10 -24°; C9-C10-C11-C12 171° | 13.71

**C(=C/C=C/C1CCC1)/C=C/c1ccncc1**

- 1: C1-C2-C3-C4 180°; C3-C4-C5-C6 -127°; C2-C1-C9-C10 -179°; C9-C10-C11-C12 -177° | 0.00
- 2: C1-C2-C3-C4 180°; C3-C4-C5-C6 -133°; C2-C1-C9-C10 179°; C9-C10-C11-C12 -4° | 4.36
- 3: C1-C2-C3-C4 -179°; C3-C4-C5-C6 -131°; C2-C1-C9-C10 -179°; C9-C10-C11-C12 8° | 4.44
- 4: C1-C2-C3-C4 -41°; C3-C4-C5-C6 130°; C2-C1-C9-C10 173°; C9-C10-C11-C12 178° | 11.41

**CNC(=O)Cc1cccs1**

- 1: C1-N2-C3-O4 -1°; N2-C3-C5-C6 -10°; C3-C5-C6-C7 92° | 0.00
- 2: C1-N2-C3-O4 -2°; N2-C3-C5-C6 -101°; C3-C5-C6-C7 50° | 13.40
- 3: C1-N2-C3-O4 178°; N2-C3-C5-C6 79°; C3-C5-C6-C7 35° | 15.43
- 4: C1-N2-C3-O4 -170°; N2-C3-C5-C6 -79°; C3-C5-C6-C7 127° | 16.85

**CC(=O)[C@@H]1NCC[C@@H]2CCC[C@@]21S(=O)(=O)N[C@@H]1CCCCCN1**

- 1: C1-C2-C4-N5 55°; C11-C12-S13-O14 76°; C12-S13-N16-C17 -84°; S13-N16-C17-C18 -134°; C2 on C4 equatorial; C9 on C8 equatorial; C11 on C12 axial; S13 on C12 equatorial; hydrogen bond N16-H···O3 2.27 Å | 0.00
- 2: C1-C2-C4-N5 -54°; C11-C12-S13-O14 -56°; C12-S13-N16-C17 -101°; S13-N16-C17-C18 -111°; C2 on C4 axial; C9 on C8 axial; C11 on C12 equatorial; S13 on C12 axial; hydrogen bond N5-H···O15 2.27 Å | 2.15
- 3: C1-C2-C4-N5 -77°; C11-C12-S13-O14 -62°; C12-S13-N16-C17 -95°; S13-N16-C17-C18 -113° | 6.15
- 4: C1-C2-C4-N5 -83°; C11-C12-S13-O14 -174°; C12-S13-N16-C17 126°; S13-N16-C17-C18 -85°; hydrogen bond N5-H···O14 2.21 Å | 12.17
- 5: C1-C2-C4-N5 -126°; C11-C12-S13-O14 -52°; C12-S13-N16-C17 133°; S13-N16-C17-C18 -82° | 12.66